# Electron affinities of radicals, calculated (isolated molecules, 298.15 K, ±0.6 kcal/mol)

radical: anion, electron affinity (kcal/mol)
[CH2]C(=O)Nc1cc(OC(C)=O)ccn1: [CH2-]C(=O)Nc1cc(OC(C)=O)ccn1, 50.7
[CH2]C(=O)Oc1ccnc(NC(C)=O)c1: [CH2-]C(=O)Oc1ccnc(NC(C)=O)c1, 59.2
CC(=O)[N]c1cc(OC(C)=O)ccn1: CC(=O)[N-]c1cc(OC(C)=O)ccn1, 73.4